**Computed geometry (gas phase, Å, at the energy minimum)**

39
C12H20N2O4S
H 3.6014 0.2579 0.2326
H 4.4490 -1.3058 0.3448
H -0.6443 -0.1273 2.7718
C -1.0323 0.7815 2.3004
C -0.9902 0.2746 -0.1522
H -4.2604 2.7434 -1.9745
H -0.5228 0.8370 -2.8998
C -2.2018 2.0549 -1.3206
S 2.6810 -1.4467 -1.1195
H -3.4854 -0.0271 2.0817
C -2.8468 -0.4106 1.2863
O 3.4901 -1.1042 -2.2541
H -0.1981 1.4563 2.1257
H 0.1173 2.4535 -2.6245
C 0.0075 1.4652 -2.1812
N -1.7618 0.5286 1.0637
H -0.8577 2.8043 0.5764
C 1.3607 0.8530 -1.8624
H -1.5934 -0.3838 -0.7849
O -0.2252 2.5867 -0.1152
H 1.9612 0.7623 -2.7643
C -0.8547 1.6065 -0.9318
C -3.2959 2.4180 -1.6724
N 0.5720 -2.0709 1.8133
H -1.7142 1.2643 3.0007
H 2.8958 -1.0890 1.2041
H 0.9549 0.1507 0.7793
H 1.9011 1.4930 -1.1618
C 0.1181 -1.7908 0.6588
H -3.4505 -0.4957 0.3845
H -2.5027 -1.4108 1.5833
O 2.3413 -2.8204 -0.8802
H 0.5903 -1.1538 -1.9607
H -0.4444 -2.5282 0.0896
C 0.3673 -0.4356 0.0719
H 0.6433 -3.4779 3.0340
O 0.2099 -3.3710 2.1844
C 1.1434 -0.5238 -1.2534
C 3.4768 -0.8181 0.3263
SMILES: C#C[C@]1(O)CC[C@@H](S(C)(=O)=O)[C@H](/C=N/O)[C@H]1N(C)C

39
C12H20N2O4S
O 1.1107 -2.7532 -0.4283
O -3.3021 1.6961 1.3675
C -0.9530 -3.5955 0.8908
H 1.9912 -0.3217 2.4596
C -1.0537 -1.1867 -0.5102
C 0.7462 1.0372 -1.4262
C -0.1417 2.2133 -1.3159
H 2.9993 -0.7748 1.0709
H -0.5109 -4.5890 0.9048
O -0.8815 -3.5092 -1.6995
H -0.0121 0.5317 -3.3689
H -2.0670 -1.3984 -0.1655
H -0.0639 -0.8455 1.3878
H 2.3590 2.6999 1.8394
C -0.8856 3.1622 -1.2725
H 2.5434 1.5803 -1.1172
C 2.6192 0.0675 1.6451
H -2.0346 -3.6607 0.8220
C -1.3416 0.7741 1.0032
S -0.3194 -2.8250 -0.5711
H -1.5363 3.9998 -1.2176
H 1.4993 -0.6028 -0.4020
C 0.1491 0.0328 -2.4141
H -1.5327 -1.3045 -2.6024
H 0.9001 -0.7441 -2.5648
H -4.2071 1.5024 1.1132
N -2.5878 0.6406 0.7832
H -1.9094 0.2297 -1.8296
C 1.4716 2.1583 1.5125
H 0.8840 2.8168 0.8793
C -1.1585 -0.5581 -1.9044
H 0.8933 1.9088 2.4120
H 3.4590 0.5924 2.0987
C -0.3634 -0.2610 0.5095
C 0.9554 0.2895 -0.0942
O 2.0117 1.4293 -1.9138
H -0.6421 -3.0374 1.7698
N 1.9028 0.9824 0.7718
H -0.9909 1.6226 1.5772
SMILES: C#C[C@]1(O)CC[C@@H](S(C)(=O)=O)[C@H](/C=N/O)[C@@H]1N(C)C